**Computed isomers (isolated molecules, 298.15 K)**

C9H17NO (±2 kJ/mol)

isomer,relative enthalpy (kJ/mol)
C=CC/C=C/N(C)CCOC,107.6
C=CCCN(C)/C=C/CCO,56.8
CN(/C=C/C(C)(C)C)CC=O,0.0

C8H11FO2 (±0.9 kJ/mol)

isomer,relative enthalpy (kJ/mol)
C=C(C)C(=O)/C=C\[C@@H](O)CF,3.2
C=C(C)C(=O)/C=C/[C@@H](O)CF,0.0

C15H17NO2 (±1.2 kJ/mol)

isomer,relative enthalpy (kJ/mol)
O=[N+]([O-])c1ccc(/C=C(\C2CCC2)C2CC2)cc1,2.8
O=[N+]([O-])c1ccc(/C=C(/C2CCC2)C2CC2)cc1,0.0

C16H21N3OS (±1.3 kJ/mol)

isomer,relative enthalpy (kJ/mol)
C(=N/[C@@H]1CS[C@@H]2OC[C@@H]3CCCC[C@@]32C1)/c1ccnnc1,28.1
C(=N/[C@@H]1CS[C@H]2OC[C@H]3CCCC[C@]32C1)/c1ccnnc1,7.4
C(=N/[C@@H]1CS[C@@H]2OC[C@@H]3CCCC[C@]32C1)/c1ccnnc1,1.8
C(=N/[C@@H]1CS[C@@H]2OC[C@H]3CCCC[C@]32C1)/c1ccnnc1,0.0

C11H14O (±2 kJ/mol)

isomer,relative enthalpy (kJ/mol)
C#C[C@@H](C=C)OC/C=C/C1CC1,404.6
C/C(=C\C1CCC1)c1ccco1,146.2
COc1ccc(C2CCC2)cc1 ((4-methoxyphenyl)cyclobutane),90.0
COc1ccc([C@@H]2C[C@H]2C)cc1,88.7
Cc1ccc(CC[C@@H]2CO2)cc1,77.5
OC[C@@H]1CC[C@H]1c1ccccc1,56.4
C=CCc1ccc(CCO)cc1,39.1
C/C=C/[C@@H](O)c1ccc(C)cc1,24.2
C=C(C)C[C@@H](O)c1ccccc1,21.7
C/C=C/c1cccc(CCO)c1,19.0
c1ccc2c(c1)CCCCCO2,0.5
C[C@@H]1CO[C@@H](c2ccccc2)C1,0.0

C7H10BNO2 (±2 kJ/mol)

isomer,relative enthalpy (kJ/mol)
C#C[C@@H](C=C)N/C=C\B(O)O,137.2
N#CC/C(=C\B(O)O)C1CC1,4.3
N#CC/C=C\[C@@H]1C[C@@H]1B(O)O,0.0

C12H18N4O4 (±4 kJ/mol)

isomer,relative enthalpy (kJ/mol)
C[C@@H](C/N=C/[C@@H]1CCC[C@H]([N+](=O)[O-])CO1)c1nnco1,255.4
CCC1(NO/C=N/c2nnoc2C(=O)OC)CCCC1,205.2
CN(C)c1ncnnc1C(=O)O[C@@H]1C[C@H](CCO)CO1,0.0

C10H17NO2 (±1 kJ/mol)

isomer,relative enthalpy (kJ/mol)
O/N=C/[C@@H]1CCC[C@H]2CCOC[C@@H]21,16.3
O/N=C\[C@@H]1CCC[C@@H]2CCOC[C@H]21,12.0
O/N=C/[C@@H]1CCC[C@H]2CCOC[C@H]21,1.9
O/N=C/[C@@H]1CCC[C@@H]2CCOC[C@@H]21,0.0